## Computed bond strengths (isolated molecules, 298.15 K, from a machine-learned potential, ±0.5 kcal/mol)

### CSc1ccc(O)nc1

bond: radicals formed, bond dissociation enthalpy (kcal/mol)
- C-S: [CH3] + Oc1ccc([S])cn1, 65.3
- C-S: C[S] + Oc1cc[c]cn1, 87.3
- O-H: CSc1ccc([O])nc1 + [H], 91.8
- C-H: [CH2]Sc1ccc(O)nc1 + [H], 94.0
- C-H: CSc1[c]nc(O)cc1 + [H], 108.1
- C-H: CSc1[c]cc(O)nc1 + [H], 112.8
- C-H: CSc1c[c]c(O)nc1 + [H], 114.5
- C-O: CSc1cc[c]nc1 + [OH], 115.0

### COC(=O)c1cccc2cc(Br)[nH]c12

- C-Br: COC(=O)c1cccc2c[c][nH]c12 + [Br], 86.7
- C-O: [CH3] + [O]C(=O)c1cccc2cc(Br)[nH]c12, 89.8
- N-H: COC(=O)c1cccc2c1[N]C(Br)=C2 + [H], 98.5
- C-H: [CH2]OC(=O)c1cccc2cc(Br)[nH]c12 + [H], 99.3
- C-O: C[O] + O=[C]c1cccc2cc(Br)[nH]c12, 101.6
- C-H: COC(=O)c1cc[c]c2cc(Br)[nH]c12 + [H], 113.2
- C-H: COC(=O)c1c[c]cc2cc(Br)[nH]c12 + [H], 113.4
- C-C: CO[C]=O + Brc1cc2ccc[c]c2[nH]1, 113.4
- C-H: COC(=O)c1[c]ccc2cc(Br)[nH]c12 + [H], 114.2
- C-H: COC(=O)c1cccc2[c]c(Br)[nH]c12 + [H], 121.2

### CC(=O)CC(=O)CC(=O)CCO

- C-C: C[C]=O + [CH2]C(=O)CC(=O)CCO, 77.6
- C-C: CC(=O)C[C]=O + [CH2]C(=O)CCO, 78.7
- C-C: [CH2]C(=O)CC(C)=O + O=[C]CCO, 78.9
- C-C: [CH2]C(C)=O + O=[C]CC(=O)CCO, 79.0
- C-C: [CH2]C(=O)CC(=O)CC(C)=O + [CH2]O, 83.2
- C-C: [CH3] + O=[C]CC(=O)CC(=O)CCO, 85.7
- C-C: CC(=O)CC(=O)C[C]=O + [CH2]CO, 87.1
- C-H: CC(=O)CC(=O)[CH]C(=O)CCO + [H], 90.0
- C-H: CC(=O)[CH]C(=O)CC(=O)CCO + [H], 90.9
- C-H: CC(=O)CC(=O)CC(=O)[CH]CO + [H], 94.0
- C-H: CC(=O)CC(=O)CC(=O)C[CH]O + [H], 95.0
- C-O: [CH2]CC(=O)CC(=O)CC(C)=O + [OH], 95.8
- C-H: [CH2]C(=O)CC(=O)CC(=O)CCO + [H], 96.2
- O-H: CC(=O)CC(=O)CC(=O)CC[O] + [H], 107.4

### C=CCC(N)(C#N)CCc1ccccc1

- C-C: [CH2]C=C + N#C[C](N)CCc1ccccc1, 60.9
- C-C: C=CC[C](N)C#N + [CH2]Cc1ccccc1, 76.8
- C-N: C=CC[C](C#N)CCc1ccccc1 + [NH2], 77.5
- C-C: [CH2]C(N)(C#N)CC=C + [CH2]c1ccccc1, 79.5
- C-H: C=CCC(N)(C#N)C[CH]c1ccccc1 + [H], 87.1
- C-H: C=C[CH]C(N)(C#N)CCc1ccccc1 + [H], 88.1
- C-H: C=CCC(N)(C#N)[CH]Cc1ccccc1 + [H], 99.6
- C-C: [CH2]CC(N)(C#N)CC=C + [c]1ccccc1, 102.6
- C-C: [CH]=C + [CH2]C(N)(C#N)CCc1ccccc1, 103.1
- N-H: C=CCC([NH])(C#N)CCc1ccccc1 + [H], 103.6
- C-H: C=[C]CC(N)(C#N)CCc1ccccc1 + [H], 108.9
- C-H: [CH]=CCC(N)(C#N)CCc1ccccc1 + [H], 111.5
- C-H: C=CCC(N)(C#N)CCc1c[c]ccc1 + [H], 112.6
- C-H: C=CCC(N)(C#N)CCc1[c]cccc1 + [H], 112.7
- C-C: C=CC[C](N)CCc1ccccc1 + [C]#N, 112.8
- C-H: C=CCC(N)(C#N)CCc1cc[c]cc1 + [H], 112.9

### CP(C)(=O)CC(=O)OCCl

- C-P: C[P](C)=O + [CH2]C(=O)OCCl, 82.1
- C-Cl: [CH2]OC(=O)CP(C)(C)=O + [Cl], 83.0
- C-O: CP(C)(=O)CC([O])=O + [CH2]Cl, 87.2
- C-P: [CH3] + C[P](=O)CC(=O)OCCl, 88.1
- C-C: [CH2]P(C)(C)=O + O=[C]OCCl, 95.4
- C-O: CP(C)(=O)C[C]=O + [O]CCl, 97.8
- C-H: CP(C)(=O)[CH]C(=O)OCCl + [H], 98.1
- C-H: CP(C)(=O)CC(=O)O[CH]Cl + [H], 99.4
- C-H: [CH2]P(C)(=O)CC(=O)OCCl + [H], 103.2

### SC1C=CCCC1Oc1ccccc1

- C-S: [SH] + [CH]1C=CCCC1Oc1ccccc1, 60.6
- C-O: SC1[CH]CCC=C1 + [O]c1ccccc1, 67.0
- C-H: S[C]1C=CCCC1Oc1ccccc1 + [H], 81.7
- C-H: SC1C=C[CH]CC1Oc1ccccc1 + [H], 84.5
- S-H: [S]C1C=CCCC1Oc1ccccc1 + [H], 87.2
- C-H: SC1C=CCC[C]1Oc1ccccc1 + [H], 94.5
- C-H: SC1C=CC[CH]C1Oc1ccccc1 + [H], 100.0
- C-O: [O]C1CCC=CC1S + [c]1ccccc1, 102.3
- C-H: SC1C=[C]CCC1Oc1ccccc1 + [H], 109.7
- C-H: SC1[C]=CCCC1Oc1ccccc1 + [H], 110.9
- C-H: SC1C=CCCC1Oc1[c]cccc1 + [H], 112.2
- C-H: SC1C=CCCC1Oc1c[c]ccc1 + [H], 112.5
- C-H: SC1C=CCCC1Oc1cc[c]cc1 + [H], 113.7

### C#CN1CCC(Cl)CC1

- C-Cl: C#CN1CC[CH]CC1 + [Cl], 85.7
- C-H: C#CN1[CH]CC(Cl)CC1 + [H], 93.4
- C-H: C#CN1CC[C](Cl)CC1 + [H], 96.8
- C-H: C#CN1C[CH]C(Cl)CC1 + [H], 99.6
- C-H: [C]#CN1CCC(Cl)CC1 + [H], 113.3
- C-N: [C]#C + ClC1CC[N]CC1, 115.0